Geometry and vibrations, computed (gas phase, Å, at the energy minimum)

O=C(NC[C@@H](Nc1cn[nH]n1)c1nnco1)NC1CCNNCC1, C12H20N10O2:

Frequencies (harmonic, cm-1): 17, 24, 32, 34, 43, 52, 61, 67, 76, 90, 120, 132, 176, 195, 239, 258, 277, 286, 309, 328, 329, 359, 372, 416, 437, 448, 455, 471, 490, 538, 557, 573, 610, 644, 657, 679, 701, 724, 739, 761, 777, 789, 798, 830, 862, 866, 866, 881, 916, 917, 942, 948, 963, 970, 988, 992, 1015, 1021, 1036, 1067, 1080, 1115, 1133, 1136, 1145, 1152, 1170, 1179, 1189, 1198, 1202, 1219, 1241, 1253, 1267, 1275, 1292, 1306, 1314, 1334, 1345, 1347, 1353, 1367, 1378, 1383, 1394, 1404, 1409, 1412, 1443, 1468, 1478, 1480, 1486, 1489, 1497, 1500, 1508, 1527, 1528, 1560, 1566, 1598, 1616, 1738, 2958, 3010, 3036, 3046, 3055, 3074, 3078, 3086, 3096, 3098, 3101, 3145, 3279, 3299, 3406, 3544, 3594, 3602, 3669, 3694
Zero-point energy: 954 kJ/mol
Entropy at 298.15 K (vibrations below 60 cm^-1 counted as 60): 659.2 J/(mol K)
Rotational constants (GHz): 0.442, 0.138, 0.114

44
O=C(NC[C@@H](Nc1cn[nH]n1)c1nnco1)NC1CCNNCC1 C12H20N10O2
O -0.603 -3.066 -0.645
C -0.629 -1.878 -0.941
N -1.243 -0.957 -0.141
C -1.804 -1.364 1.123
C -0.711 -1.754 2.130
N 0.361 -0.774 2.279
C 0.038 0.573 2.372
C -0.995 1.214 3.085
N -0.859 2.530 2.921
N 0.203 2.640 2.154
N 0.785 1.503 1.776
C -1.318 -2.061 3.457
N -2.446 -1.660 3.936
N -2.541 -2.204 5.226
C -1.460 -2.879 5.390
O -0.631 -2.847 4.323
N -0.089 -1.409 -2.114
C 0.330 -0.033 -2.354
C 1.555 0.303 -1.499
C 2.139 1.712 -1.680
N 1.224 2.637 -2.342
N 1.296 2.589 -3.765
C 0.385 1.601 -4.317
C 0.563 0.158 -3.851
H -1.155 0.022 -0.336
H -2.403 -0.543 1.510
H -2.460 -2.220 0.979
H -0.239 -2.665 1.765
H 1.109 -0.923 1.619
H -1.792 0.799 3.675
H 0.557 3.533 1.867
H -1.158 -3.446 6.250
H 0.461 -2.125 -2.564
H -0.497 0.624 -2.077
H 2.322 -0.445 -1.715
H 1.275 0.178 -0.452
H 2.362 2.121 -0.694
H 3.088 1.660 -2.231
H 1.461 3.584 -2.085
H 2.248 2.361 -4.045
H -0.628 1.930 -4.081
H 0.499 1.644 -5.401
H -0.161 -0.459 -4.388
H 1.561 -0.206 -4.119

O=C(NC[C@@]1(Cl)COSC1)[C@@H]1CCCS1, C9H14ClNO2S2:

Frequencies (harmonic, cm-1): 14, 29, 34, 44, 83, 89, 156, 180, 207, 238, 281, 295, 327, 345, 382, 385, 444, 497, 513, 530, 550, 618, 653, 695, 710, 730, 751, 768, 802, 846, 876, 895, 908, 917, 946, 963, 989, 1043, 1051, 1058, 1079, 1090, 1127, 1140, 1166, 1174, 1210, 1212, 1251, 1256, 1272, 1294, 1303, 1305, 1321, 1339, 1367, 1368, 1397, 1478, 1490, 1490, 1492, 1496, 1508, 1567, 1726, 3043, 3044, 3059, 3060, 3072, 3088, 3100, 3104, 3120, 3124, 3125, 3133, 3154, 3570
Zero-point energy: 607 kJ/mol
Entropy at 298.15 K (vibrations below 60 cm^-1 counted as 60): 523.7 J/(mol K)
Rotational constants (GHz): 0.773, 0.260, 0.236

29
O=C(NC[C@@]1(Cl)COSC1)[C@@H]1CCCS1 C9H14ClNO2S2
O 2.109 0.637 0.354
C 1.191 0.093 0.949
N -0.032 0.646 1.096
C -0.360 1.944 0.570
C -1.196 1.884 -0.707
Cl -2.736 1.037 -0.339
C -1.512 3.300 -1.197
O -0.331 3.740 -1.842
S 0.058 2.549 -2.956
C -0.438 1.187 -1.852
C 1.409 -1.295 1.553
C 1.772 -2.288 0.446
C 0.447 -2.752 -0.141
C -0.414 -3.189 1.038
S -0.023 -2.036 2.405
H -0.735 0.097 1.568
H -0.909 2.511 1.321
H 0.572 2.460 0.339
H -1.714 3.984 -0.375
H -2.353 3.276 -1.893
H -1.084 0.510 -2.401
H 0.435 0.662 -1.473
H 2.221 -1.190 2.270
H 2.303 -3.134 0.883
H 2.421 -1.807 -0.284
H -0.036 -1.923 -0.662
H 0.575 -3.566 -0.854
H -1.479 -3.141 0.826
H -0.161 -4.196 1.361

O=C(NC[C@@]1(Cl)COSC1)[C@H]1CCCS1, C9H14ClNO2S2:

Frequencies (harmonic, cm-1): 27, 32, 40, 60, 82, 93, 157, 181, 204, 229, 243, 325, 337, 346, 373, 396, 432, 500, 527, 550, 589, 602, 626, 695, 697, 726, 746, 752, 800, 831, 868, 886, 907, 916, 929, 986, 991, 1042, 1048, 1059, 1075, 1099, 1135, 1140, 1160, 1175, 1193, 1212, 1254, 1261, 1265, 1279, 1297, 1306, 1338, 1342, 1371, 1375, 1398, 1467, 1476, 1488, 1491, 1492, 1509, 1565, 1725, 3040, 3045, 3059, 3060, 3068, 3072, 3102, 3105, 3120, 3121, 3134, 3142, 3146, 3578
Zero-point energy: 607 kJ/mol
Entropy at 298.15 K (vibrations below 60 cm^-1 counted as 60): 523.5 J/(mol K)
Rotational constants (GHz): 0.891, 0.244, 0.236

29
O=C(NC[C@@]1(Cl)COSC1)[C@H]1CCCS1 C9H14ClNO2S2
O -0.637 0.712 -1.965
C -0.235 1.194 -0.915
N 0.967 0.898 -0.381
C 1.842 -0.070 -0.985
C 1.584 -1.503 -0.524
Cl 1.706 -1.559 1.272
C 0.220 -2.059 -0.928
O 0.278 -3.452 -0.677
S 1.680 -4.018 -1.393
C 2.609 -2.474 -1.120
C -1.129 2.163 -0.142
C -2.392 1.432 0.327
C -2.023 0.759 1.642
C -1.376 1.834 2.507
S -0.406 2.885 1.367
H 1.187 1.299 0.517
H 2.873 0.196 -0.757
H 1.695 -0.033 -2.066
H 0.054 -1.856 -1.990
H -0.596 -1.652 -0.338
H 2.960 -2.100 -2.081
H 3.450 -2.619 -0.449
H -1.375 2.967 -0.832
H -3.185 2.161 0.492
H -2.719 0.730 -0.438
H -1.305 -0.044 1.463
H -2.891 0.328 2.139
H -2.124 2.457 2.993
H -0.711 1.423 3.262

O=C(NCC1CCCC1)Nc1ccc2ccccc2c1, C17H20N2O:

Frequencies (harmonic, cm-1): 13, 19, 25, 47, 54, 74, 85, 140, 165, 184, 218, 245, 298, 307, 340, 398, 405, 413, 445, 478, 490, 519, 528, 535, 572, 579, 626, 630, 647, 706, 753, 767, 771, 774, 782, 790, 823, 828, 863, 873, 898, 907, 913, 934, 956, 967, 978, 980, 984, 997, 999, 1023, 1040, 1056, 1105, 1142, 1146, 1155, 1160, 1174, 1205, 1208, 1216, 1230, 1235, 1266, 1274, 1286, 1290, 1303, 1313, 1330, 1336, 1346, 1360, 1384, 1391, 1397, 1413, 1422, 1452, 1478, 1490, 1494, 1499, 1502, 1513, 1525, 1557, 1560, 1623, 1649, 1681, 1758, 3008, 3025, 3034, 3049, 3050, 3065, 3085, 3092, 3102, 3117, 3121, 3174, 3174, 3178, 3189, 3192, 3194, 3207, 3611, 3631
Zero-point energy: 897 kJ/mol
Entropy at 298.15 K (vibrations below 60 cm^-1 counted as 60): 570.6 J/(mol K)
Rotational constants (GHz): 0.601, 0.157, 0.143

40
O=C(NCC1CCCC1)Nc1ccc2ccccc2c1 C17H20N2O
O 0.290 3.487 -0.253
C 0.595 2.323 -0.059
N -0.094 1.493 0.776
C -1.394 1.920 1.265
C -2.509 1.764 0.246
C -3.870 2.220 0.777
C -4.918 1.498 -0.098
C -4.135 0.433 -0.897
C -2.785 0.326 -0.187
N 1.706 1.784 -0.693
C 2.195 0.470 -0.679
C 2.618 -0.089 -1.914
C 3.127 -1.357 -1.968
C 3.231 -2.152 -0.799
C 3.740 -3.472 -0.830
C 3.844 -4.207 0.323
C 3.445 -3.649 1.557
C 2.943 -2.374 1.614
C 2.818 -1.594 0.437
C 2.316 -0.269 0.476
H 0.055 0.505 0.660
H -1.300 2.961 1.566
H -1.624 1.329 2.154
H -2.247 2.355 -0.637
H -3.967 1.901 1.818
H -3.978 3.304 0.762
H -5.687 1.038 0.521
H -5.424 2.192 -0.767
H -4.660 -0.519 -0.955
H -3.974 0.777 -1.919
H -2.005 -0.099 -0.820
H -2.877 -0.305 0.705
H 2.038 2.391 -1.423
H 2.523 0.503 -2.814
H 3.446 -1.773 -2.915
H 4.048 -3.890 -1.779
H 4.235 -5.214 0.292
H 3.537 -4.233 2.462
H 2.639 -1.945 2.560
H 2.059 0.167 1.431